**Calculated bond dissociation enthalpy by substituent (isolated molecules, 298.15 K, from a machine-learned potential, ±0.5 kcal/mol)**

| substituent | molecule | product | bond dissociation enthalpy (kcal/mol) |
| --- | --- | --- | --- |
| hydroxy | Oc1cncc(Br)c1 | Oc1[c]ncc(Br)c1 + [H] | 106.9 |
| methylthio | CSc1cncc(Br)c1 | CSc1[c]ncc(Br)c1 + [H] | 106.9 |
| cyclopropyl | Brc1cncc(C2CC2)c1 | Brc1cn[c]c(C2CC2)c1 + [H] | 106.9 |
| vinyl | C=Cc1cncc(Br)c1 | C=Cc1[c]ncc(Br)c1 + [H] | 107.1 |
| hydroxymethyl | OCc1cncc(Br)c1 | OCc1[c]ncc(Br)c1 + [H] | 107.5 |
| H | 3-bromopyridine (Brc1cccnc1) | Brc1cc[c]nc1 + [H] | 108.1 |
| formyl | O=Cc1cncc(Br)c1 | O=Cc1[c]ncc(Br)c1 + [H] | 108.2 |
| trifluoromethyl | FC(F)(F)c1cncc(Br)c1 | FC(F)(F)c1[c]ncc(Br)c1 + [H] | 108.9 |
| fluoro | Fc1cncc(Br)c1 | Fc1[c]ncc(Br)c1 + [H] | 109.0 |
| ethynyl | C#Cc1cncc(Br)c1 | C#Cc1[c]ncc(Br)c1 + [H] | 109.0 |
| chloro | Clc1cncc(Br)c1 | Clc1[c]ncc(Br)c1 + [H] | 109.3 |
| nitro | O=[N+]([O-])c1cncc(Br)c1 | O=[N+]([O-])c1[c]ncc(Br)c1 + [H] | 110.2 |

| substituent | molecule | product | bond dissociation enthalpy (kcal/mol) |
| --- | --- | --- | --- |
| silyl | C=CCC(C[SiH3])C(=O)O | C=CC[CH]C[SiH3] + O=[C]O | 89.0 |
| isopropenyl | C=CCC(CC(=C)C)C(=O)O | C=CC[CH]CC(=C)C + O=[C]O | 91.3 |
| H | C=CCC(C)C(=O)O | C=CC[CH]C + O=[C]O | 91.6 |
| formyl | C=CCC(CC=O)C(=O)O | C=CC[CH]CC=O + O=[C]O | 91.8 |
| dihydroxyboryl | C=CCC(CB(O)O)C(=O)O | C=CC[CH]CB(O)O + O=[C]O | 92.3 |
| benzyl | C=CCC(CCc1ccccc1)C(=O)O | C=CC[CH]CCc1ccccc1 + O=[C]O | 92.6 |